# Effects of one substituent, calculated (isolated molecules, 298.15 K, machine-learned potential, ±0.6 kcal/mol)

## Bond dissociation enthalpy

| substituent | molecule | product | bond dissociation enthalpy (kcal/mol) |
| --- | --- | --- | --- |
| 4-cyanophenyl | C=CC(OC(=O)CCC#N)c1ccc(C#N)cc1 | [CH]=CC(OC(=O)CCC#N)c1ccc(C#N)cc1 + [H] | 111.6 |
| cyclobutyl | C=CC(OC(=O)CCC#N)C1CCC1 | [CH]=CC(OC(=O)CCC#N)C1CCC1 + [H] | 111.7 |
| hydroxy | C=CC(O)OC(=O)CCC#N | [CH]=CC(O)OC(=O)CCC#N + [H] | 111.7 |
| ethyl | C=CC(CC)OC(=O)CCC#N | [CH]=CC(CC)OC(=O)CCC#N + [H] | 111.8 |
| H | C=CCOC(=O)CCC#N | [CH]=CCOC(=O)CCC#N + [H] | 111.8 |
| methoxymethyl | C=CC(COC)OC(=O)CCC#N | [CH]=CC(COC)OC(=O)CCC#N + [H] | 111.9 |

| substituent | molecule | product | bond dissociation enthalpy (kcal/mol) |
| --- | --- | --- | --- |
| cyclopropyl | CC(C)(C)c1ccc2cc(C3CC3)oc2c1 | CC(C)(C)c1c[c]c2cc(C3CC3)oc2c1 + [H] | 112.6 |
| tert-butyl | CC(C)(C)c1ccc2cc(C(C)(C)C)oc2c1 | CC(C)(C)c1c[c]c2cc(C(C)(C)C)oc2c1 + [H] | 113.0 |
| ethyl | CCc1cc2ccc(C(C)(C)C)cc2o1 | CCc1cc2[c]cc(C(C)(C)C)cc2o1 + [H] | 113.0 |
| dimethylamino | CN(C)c1cc2ccc(C(C)(C)C)cc2o1 | CN(C)c1cc2[c]cc(C(C)(C)C)cc2o1 + [H] | 113.0 |
| methyl | Cc1cc2ccc(C(C)(C)C)cc2o1 | Cc1cc2[c]cc(C(C)(C)C)cc2o1 + [H] | 113.0 |
| amino | CC(C)(C)c1ccc2cc(N)oc2c1 | CC(C)(C)c1c[c]c2cc(N)oc2c1 + [H] | 113.0 |
| aminomethyl | CC(C)(C)c1ccc2cc(CN)oc2c1 | CC(C)(C)c1c[c]c2cc(CN)oc2c1 + [H] | 113.0 |
| methoxy | COc1cc2ccc(C(C)(C)C)cc2o1 | COc1cc2[c]cc(C(C)(C)C)cc2o1 + [H] | 113.1 |
| methylthio | CSc1cc2ccc(C(C)(C)C)cc2o1 | CSc1cc2[c]cc(C(C)(C)C)cc2o1 + [H] | 113.1 |
| mercapto | CC(C)(C)c1ccc2cc(S)oc2c1 | CC(C)(C)c1c[c]c2cc(S)oc2c1 + [H] | 113.2 |
| acetamido | CC(=O)Nc1cc2ccc(C(C)(C)C)cc2o1 | CC(=O)Nc1cc2[c]cc(C(C)(C)C)cc2o1 + [H] | 113.3 |
| fluoro | CC(C)(C)c1ccc2cc(F)oc2c1 | CC(C)(C)c1c[c]c2cc(F)oc2c1 + [H] | 113.4 |
| chloro | CC(C)(C)c1ccc2cc(Cl)oc2c1 | CC(C)(C)c1c[c]c2cc(Cl)oc2c1 + [H] | 113.4 |
| bromo | CC(C)(C)c1ccc2cc(Br)oc2c1 | CC(C)(C)c1c[c]c2cc(Br)oc2c1 + [H] | 113.4 |
| methoxycarbonyl | COC(=O)c1cc2ccc(C(C)(C)C)cc2o1 | COC(=O)c1cc2[c]cc(C(C)(C)C)cc2o1 + [H] | 113.4 |
| acetyl | CC(=O)c1cc2ccc(C(C)(C)C)cc2o1 | CC(=O)c1cc2[c]cc(C(C)(C)C)cc2o1 + [H] | 113.4 |
| carboxy | CC(C)(C)c1ccc2cc(C(=O)O)oc2c1 | CC(C)(C)c1c[c]c2cc(C(=O)O)oc2c1 + [H] | 113.4 |
| carbamoyl | CC(C)(C)c1ccc2cc(C(N)=O)oc2c1 | CC(C)(C)c1c[c]c2cc(C(N)=O)oc2c1 + [H] | 113.4 |
| trifluoromethyl | CC(C)(C)c1ccc2cc(C(F)(F)F)oc2c1 | CC(C)(C)c1c[c]c2cc(C(F)(F)F)oc2c1 + [H] | 113.5 |
| formyl | CC(C)(C)c1ccc2cc(C=O)oc2c1 | CC(C)(C)c1c[c]c2cc(C=O)oc2c1 + [H] | 113.5 |

## Proton affinity

| substituent | molecule | product | proton affinity (kcal/mol) |
| --- | --- | --- | --- |
| nitro | O=C(NCS)OC[N+](=O)[O-] | O=C(NCS)[OH+]C[N+](=O)[O-] | 173.8 |
| chloro | O=C(NCS)OCCl | O=C(NCS)[OH+]CCl | 175.6 |
| trifluoromethyl | O=C(NCS)OCC(F)(F)F | O=C(NCS)[OH+]CC(F)(F)F | 175.6 |
| fluoro | O=C(NCS)OCF | O=C(NCS)[OH+]CF | 175.9 |
| H | COC(=O)NCS | C[OH+]C(=O)NCS | 176.0 |
| ethynyl | C#CCOC(=O)NCS | C#CC[OH+]C(=O)NCS | 176.5 |
| mercapto | O=C(NCS)OCS | O=C(NCS)[OH+]CS | 176.6 |
| bromo | O=C(NCS)OCBr | O=C(NCS)[OH+]CBr | 176.9 |
| methyl | CCOC(=O)NCS | CC[OH+]C(=O)NCS | 179.5 |
| isopropyl | CC(C)COC(=O)NCS | CC(C)C[OH+]C(=O)NCS | 181.0 |
| ethyl | CCCOC(=O)NCS | CCC[OH+]C(=O)NCS | 181.2 |
| vinyl | C=CCOC(=O)NCS | C=CC[OH+]C(=O)NCS | 181.2 |
| methoxy | COCOC(=O)NCS | COC[OH+]C(=O)NCS | 181.8 |
| methylthio | CSCOC(=O)NCS | CSC[OH+]C(=O)NCS | 181.9 |
| cyclopropyl | O=C(NCS)OCC1CC1 | O=C(NCS)[OH+]CC1CC1 | 183.3 |
| formyl | O=CCOC(=O)NCS | O=CC[OH+]C(=O)NCS | 183.6 |
| hydroxy | O=C(NCS)OCO | O=C(NCS)[OH+]CO | 183.9 |
| benzyl | O=C(NCS)OCCc1ccccc1 | O=C(NCS)[OH+]CCc1ccccc1 | 187.3 |
| tert-butyl | CC(C)(C)COC(=O)NCS | CC(C)(C)C[OH+]C(=O)NCS | 187.3 |
| phenyl | O=C(NCS)OCc1ccccc1 | O=C(NCS)[OH+]Cc1ccccc1 | 188.8 |